Conformers, calculated (isolated molecules, atoms numbered as in the SMILES, hydrogens last, from a machine-learned potential, ±0.004 eV)

CC(=O)Nc1cccc(CCC(C)(C)C)c1:

conformer  shape                                                                                                energy above the lowest (eV)
1          C1-C2-N4-C5 -180°; C2-N4-C5-C6 180°; C8-C9-C10-C11 97°; C9-C10-C11-C12 -180°; C10-C11-C12-C13 -179°  0.000
2          C1-C2-N4-C5 -178°; C2-N4-C5-C6 179°; C8-C9-C10-C11 91°; C9-C10-C11-C12 180°; C10-C11-C12-C13 61°     0.003
3          C1-C2-N4-C5 -178°; C2-N4-C5-C6 -3°; C8-C9-C10-C11 -85°; C9-C10-C11-C12 180°; C10-C11-C12-C13 60°     0.011
4          C1-C2-N4-C5 177°; C2-N4-C5-C6 3°; C8-C9-C10-C11 90°; C9-C10-C11-C12 -180°; C10-C11-C12-C13 61°       0.013
5          C1-C2-N4-C5 -178°; C2-N4-C5-C6 -2°; C8-C9-C10-C11 81°; C9-C10-C11-C12 -179°; C10-C11-C12-C13 -61°    0.014

CC(=O)Nc1cccc(CCC2CC2)c1:

conformer  shape                                                                                                 energy above the lowest (eV)
1          C1-C2-N4-C5 178°; C2-N4-C5-C6 -166°; C8-C9-C10-C11 91°; C9-C10-C11-C12 61°; C10-C11-C12-C13 77°       0.000
2          C1-C2-N4-C5 176°; C2-N4-C5-C6 -166°; C8-C9-C10-C11 90°; C9-C10-C11-C12 60°; C10-C11-C12-C13 76°       0.000
3          C1-C2-N4-C5 -178°; C2-N4-C5-C6 -178°; C8-C9-C10-C11 100°; C9-C10-C11-C12 -63°; C10-C11-C12-C13 -151°  0.008
4          C1-C2-N4-C5 -177°; C2-N4-C5-C6 0°; C8-C9-C10-C11 100°; C9-C10-C11-C12 -63°; C10-C11-C12-C13 -82°      0.015
5          C1-C2-N4-C5 177°; C2-N4-C5-C6 1°; C8-C9-C10-C11 -89°; C9-C10-C11-C12 180°; C10-C11-C12-C13 -83°       0.023

CC(=O)Nc1cccc(CCN(C)C)c1:

conformer  shape                                                                                              energy above the lowest (eV)
1          C1-C2-N4-C5 -177°; C2-N4-C5-C6 -179°; C8-C9-C10-C11 92°; C9-C10-C11-N12 177°; C10-C11-N12-C13 70°  0.000
2          C1-C2-N4-C5 176°; C2-N4-C5-C6 6°; C8-C9-C10-C11 -90°; C9-C10-C11-N12 -174°; C10-C11-N12-C13 -68°   0.001
3          C1-C2-N4-C5 177°; C2-N4-C5-C6 3°; C8-C9-C10-C11 87°; C9-C10-C11-N12 174°; C10-C11-N12-C13 68°      0.002
4          C1-C2-N4-C5 176°; C2-N4-C5-C6 -175°; C8-C9-C10-C11 73°; C9-C10-C11-N12 57°; C10-C11-N12-C13 67°    0.015
5          C1-C2-N4-C5 177°; C2-N4-C5-C6 6°; C8-C9-C10-C11 112°; C9-C10-C11-N12 71°; C10-C11-N12-C13 -165°    0.016

CC(=O)OCCc1cccc(C#N)c1:

conformer  shape                                                                    energy above the lowest (eV)
1          C1-C2-O4-C5 -180°; C2-O4-C5-C6 81°; O4-C5-C6-C7 -180°; C5-C6-C7-C8 83°   0.000
2          C1-C2-O4-C5 -179°; C2-O4-C5-C6 77°; O4-C5-C6-C7 55°; C5-C6-C7-C8 85°     0.008
3          C1-C2-O4-C5 -180°; C2-O4-C5-C6 81°; O4-C5-C6-C7 179°; C5-C6-C7-C8 -92°   0.012
4          C1-C2-O4-C5 179°; C2-O4-C5-C6 -77°; O4-C5-C6-C7 -54°; C5-C6-C7-C8 99°    0.013
5          C1-C2-O4-C5 -180°; C2-O4-C5-C6 173°; O4-C5-C6-C7 -64°; C5-C6-C7-C8 -85°  0.013

CC(=O)OCCc1cccc(Cl)c1:

conformer  shape                                                                   energy above the lowest (eV)
1          C1-C2-O4-C5 -179°; C2-O4-C5-C6 81°; O4-C5-C6-C7 179°; C5-C6-C7-C8 84°   0.000
2          C1-C2-O4-C5 177°; C2-O4-C5-C6 -76°; O4-C5-C6-C7 -53°; C5-C6-C7-C8 -84°  0.007
3          C1-C2-O4-C5 178°; C2-O4-C5-C6 -75°; O4-C5-C6-C7 -53°; C5-C6-C7-C8 99°   0.013
4          C1-C2-O4-C5 178°; C2-O4-C5-C6 -176°; O4-C5-C6-C7 64°; C5-C6-C7-C8 88°   0.015
5          C1-C2-O4-C5 180°; C2-O4-C5-C6 179°; O4-C5-C6-C7 -180°; C5-C6-C7-C8 87°  0.028

CC(=O)OCCc1cccc(N)c1:

conformer  shape                                                                                           energy above the lowest (eV)
1          C1-C2-O4-C5 -179°; C2-O4-C5-C6 82°; O4-C5-C6-C7 178°; C5-C6-C7-C8 -96°; C10-C11-N12-H24 -157°   0.000
2          C1-C2-O4-C5 -179°; C2-O4-C5-C6 83°; O4-C5-C6-C7 178°; C5-C6-C7-C8 85°; C10-C11-N12-H24 156°     0.009
3          C1-C2-O4-C5 -174°; C2-O4-C5-C6 110°; O4-C5-C6-C7 -59°; C5-C6-C7-C8 119°; C10-C11-N12-H24 -153°  0.024
4          C1-C2-O4-C5 179°; C2-O4-C5-C6 180°; O4-C5-C6-C7 -179°; C5-C6-C7-C8 88°; C10-C11-N12-H24 -156°   0.027
5          C1-C2-O4-C5 179°; C2-O4-C5-C6 -174°; O4-C5-C6-C7 66°; C5-C6-C7-C8 89°; C10-C11-N12-H24 156°     0.027